## Isomers (computed, isolated molecules, 298.15 K)

### C15H27N5O2S (±0.3 kcal/mol)

{"isomer": "N#C[C@H]1CCN[C@H](S(=O)(=O)N[C@H]2CCC[C@H]3CCNC[C@@H]3C2)N1", "delta_h_relative_to_the_lowest_isomer_listed_kcal_per_mol": 1.2}
{"isomer": "N#C[C@H]1CCN[C@H](S(=O)(=O)N[C@H]2CCC[C@@H]3CCNC[C@@H]3C2)N1", "delta_h_relative_to_the_lowest_isomer_listed_kcal_per_mol": 2.6}
{"isomer": "N#C[C@H]1CCN[C@H](S(=O)(=O)N[C@H]2CCC[C@H]3CCNC[C@H]3C2)N1", "delta_h_relative_to_the_lowest_isomer_listed_kcal_per_mol": 6.0}
{"isomer": "N#C[C@H]1CCN[C@H](S(=O)(=O)N[C@@H]2CCC[C@H]3CCNC[C@@H]3C2)N1", "delta_h_relative_to_the_lowest_isomer_listed_kcal_per_mol": 0.0}

### C8H10N2O3 (±0.6 kcal/mol)

{"isomer": "COc1ccc(N(N)C(=O)O)cc1", "delta_h_relative_to_the_lowest_isomer_listed_kcal_per_mol": 33.6}
{"isomer": "COCc1cccc(N[N+](=O)[O-])c1", "delta_h_relative_to_the_lowest_isomer_listed_kcal_per_mol": 106.3}
{"isomer": "O=[N+]([O-])CNc1cccc(CO)c1", "delta_h_relative_to_the_lowest_isomer_listed_kcal_per_mol": 84.0}
{"isomer": "COCN(C(=O)O)c1ccncc1", "delta_h_relative_to_the_lowest_isomer_listed_kcal_per_mol": 18.6}
{"isomer": "Nc1ccc(N(CO)C(=O)O)cc1", "delta_h_relative_to_the_lowest_isomer_listed_kcal_per_mol": 0.0}

### C8H7F3N2 (±0.2 kcal/mol)

{"isomer": "FC(F)(F)C/N=C/c1ccncc1", "delta_h_relative_to_the_lowest_isomer_listed_kcal_per_mol": 0.0}
{"isomer": "FC(F)(F)C/N=C\\c1ccncc1", "delta_h_relative_to_the_lowest_isomer_listed_kcal_per_mol": 5.4}

### C11H9FO3 (±0.7 kcal/mol)

{"isomer": "O=CC(=O)/C=C/[C@H](O)c1ccc(F)cc1", "delta_h_relative_to_the_lowest_isomer_listed_kcal_per_mol": 31.9}
{"isomer": "O=C(O)/C=C/C(=O)Cc1ccc(F)cc1", "delta_h_relative_to_the_lowest_isomer_listed_kcal_per_mol": 3.4}
{"isomer": "O=C(O)CC(=O)/C=C/c1ccc(F)cc1", "delta_h_relative_to_the_lowest_isomer_listed_kcal_per_mol": 0.0}